Computed geometry (isolated molecules, Å, at the energy minimum)

34
C10H15N5O4
H 1.1424 -2.6290 -0.1492
H 0.7035 4.9701 -2.0190
H -1.2280 2.0949 2.2125
N -0.6432 2.5849 1.5486
H -2.6220 -3.4208 -1.7383
C 0.7648 -0.5699 3.5502
N -0.7619 -2.7975 -1.0143
H 0.2136 -0.5755 4.4841
H -1.3502 -4.6606 -1.6744
N -2.5706 0.2157 -1.5672
H 0.6200 -4.2713 -0.5365
H 1.8109 0.7173 1.6226
H 2.1965 4.4630 -1.1768
N -1.9351 1.1466 -0.8764
C 1.0033 2.3369 -0.2197
C 0.0079 1.6220 0.6920
C 0.6167 -3.2372 -0.8750
H 1.1441 -3.1840 -1.8325
O 0.4514 3.4210 -0.7569
C -1.0633 -1.4731 -0.9291
O 2.1191 1.9471 -0.4529
C -1.5690 -3.6196 -1.9004
H 0.7822 -1.5727 3.1259
C 1.2930 4.1278 -1.6783
O 0.6662 -0.6878 0.6901
H -1.2338 3.1775 0.9788
C -0.3911 -0.5277 -0.1487
N -2.1427 -1.0324 -1.6120
H 1.7870 -0.2307 3.7294
C 0.7476 0.5246 1.4918
H 1.5597 3.4808 -2.5095
H -1.3426 -3.4252 -2.9522
O 0.0908 0.3336 2.6849
C -0.8675 0.7512 -0.1915
SMILES: COC(=O)[C@@]1(N)c2nnnc(N(C)C)c2O[C@@H]1OC

34
C10H15N5O4
C -0.3892 1.6810 2.0775
N -3.1531 -0.5046 -0.4724
H -0.7511 -1.7256 -4.7054
C 0.7869 -1.9965 -2.6837
O 1.9533 0.6607 1.5693
H -0.5220 0.0276 3.8762
H -0.2977 4.1384 0.0255
H -2.1616 -0.9794 -3.9230
C -0.3966 0.1588 1.8729
H 3.4961 -0.6842 1.8917
C -0.4487 -0.6269 -0.3378
C 3.2728 0.2055 1.2993
O -0.3780 2.1991 3.1622
H -1.8179 -2.6890 -3.6600
H -1.1622 4.1360 1.5890
H 0.6094 4.0370 1.5630
N -0.7722 -0.5463 3.0781
H 1.4160 -1.5943 -1.8993
C -0.3026 3.7608 1.0409
C 1.0012 -0.3000 1.3708
N -2.4520 -0.8999 -1.5180
H 3.9424 1.0100 1.5827
H -1.7814 -0.6387 3.0946
H 1.2637 -1.2437 1.8551
H 0.6773 -3.0755 -2.5345
C -1.2457 -0.2290 0.6968
H 1.2701 -1.8294 -3.6438
C -1.1028 -0.9756 -1.5261
C -1.3649 -1.7050 -3.8080
N -2.5717 -0.1592 0.6618
O -0.3818 2.3343 0.9189
O 0.8766 -0.5926 -0.0594
N -0.5063 -1.3346 -2.6951
H 3.3935 -0.0193 0.2403
SMILES: COC(=O)[C@@]1(N)c2nnnc(N(C)C)c2O[C@H]1OC

25
C8H12N2O2S
C 3.0481 0.3267 1.0058
H 1.1191 -0.5047 -2.7198
O 2.5899 -0.3361 -1.0741
O -1.0211 -1.6296 0.9327
N -1.8038 -0.2515 -0.7049
H 4.4370 0.5337 -0.7320
S -2.9316 1.9002 0.5288
H -1.5206 0.2007 -1.5619
H -1.7788 1.0957 2.4860
C 1.7295 -0.2352 0.9835
H -3.8614 0.0867 -0.6333
H -3.0945 -0.4785 0.8653
C 0.3647 -1.2941 -0.9953
H -0.1738 -1.4650 -2.9604
C 1.5029 -0.6157 -0.2980
N 0.2148 -0.7605 -2.3488
C 3.5181 0.2415 -0.2597
H 0.5442 -2.3743 -0.9863
H -0.6432 1.5032 1.1748
C -2.9818 0.1723 0.0018
H 1.0476 -0.3667 1.8041
H -1.4226 2.7941 2.1035
H 3.5689 0.7390 1.8513
C -0.8953 -1.0808 -0.1497
C -1.5564 1.7989 1.6866
SMILES: CSCNC(=O)[C@@H](N)c1ccco1

45
C16H22N4O2S
C -0.4974 -0.4937 1.6479
H 1.4168 1.9424 -0.5902
H 1.3422 -0.1082 2.6841
H 0.0024 0.8658 3.2622
C 4.3230 2.5178 0.7645
C 2.7800 0.3828 -0.0222
N -0.5750 -2.1710 -0.1804
C -4.1184 -4.1160 -2.6735
C -1.7502 -1.9221 -0.7796
C 0.2289 -1.1499 0.4786
H 3.4401 3.1541 0.7884
H 1.7043 2.1638 1.9554
H -1.0533 5.6261 1.0528
H -3.7451 -6.2306 -2.9445
C -2.3836 -3.1272 -1.4252
H -0.0397 0.0867 -1.2582
C -3.5944 -2.9809 -2.1003
H 2.3985 -1.5746 -1.1013
C -1.1703 4.6474 0.5969
C 2.1342 -0.5179 -1.1012
H -4.0608 -2.0085 -2.1478
H 3.0292 -0.1829 0.8786
H -5.0497 -4.1070 -3.2198
H -0.8456 -1.2681 2.3328
N -2.2409 -5.3848 -1.8663
O 1.1798 4.2750 0.8474
H -1.1216 2.1702 1.1807
C 0.7469 -0.1298 -0.5393
H -0.2564 -3.1263 -0.2323
H 2.3008 -0.1026 -2.0938
H 5.1983 3.1302 0.5608
O -2.3046 -0.8316 -0.8316
C 0.9137 1.5979 1.4635
C -3.3948 -5.2990 -2.5234
C 0.4607 0.4531 2.3631
H 1.0848 -1.6859 0.8982
N -1.7365 -4.2836 -1.3163
H -1.3825 0.0262 1.2791
H 4.4613 2.0180 1.7222
S 4.2111 1.3132 -0.5727
N -0.1885 2.5312 1.2767
H -2.0948 4.1895 0.9410
C 1.4210 1.1080 0.1123
C 0.0489 3.8187 0.9146
H -1.2229 4.7839 -0.4820
SMILES: CS[C@@H]1C[C@@H]2[C@H]1[C@@H](NC(C)=O)CC[C@H]2NC(=O)c1cccnn1

33
C14H17NS
C -0.2689 2.5333 1.1998
H -0.3507 -5.0089 -2.2436
C 0.3300 -1.2179 -2.0765
H -2.4324 2.7134 2.7506
H 1.5073 1.6204 3.2730
H -2.4886 -1.4448 -0.1274
H -2.1090 0.6689 0.7713
N 1.6538 -4.2114 -3.7959
H 2.5707 -3.8501 -3.9990
C 0.5942 1.0439 3.1212
H 0.8362 0.2240 2.4444
C -0.1503 -3.9463 -2.1936
C -1.6533 2.0990 3.1821
C 0.8961 -3.4052 -2.9439
C 0.9224 3.4435 1.1765
H -0.0862 5.1838 0.5502
H -1.1562 3.0997 0.9154
H 0.5171 -0.1541 -2.0810
H 1.8756 3.0047 1.4465
C -0.9338 -3.1301 -1.3955
H 1.9046 -1.5880 -3.4785
C 1.1167 -2.0290 -2.8813
S 0.0365 1.2858 -0.1133
H 1.6945 -5.1788 -3.5218
C 0.8532 4.7284 0.8349
H -1.7399 -3.5696 -0.8218
C -0.7072 -1.7507 -1.3013
H -1.8416 1.6623 4.1532
C -0.4965 1.8965 2.5468
H 1.7329 5.3549 0.8318
H 0.2895 0.6308 4.0799
C -1.3552 0.2547 0.1145
C -1.5615 -0.9631 -0.4175
SMILES: C=C[C@@H](S/C=C\c1ccc(N)cc1)C(=C)C